**Spring of single atoms of Cl, Na and O, Na8Cl8O9, computed**

Start (Å):
O (3.50, -0.02, 0.04); Na (2.71, 2.20, 0.41); Cl (0.89, 3.21, 0.99); O (-1.30, 3.24, 1.33); Na (-3.00, 1.89, 1.72); Cl (-3.34, -0.34, 2.27); O (-2.53, -2.27, 2.72); Na (-0.67, -3.45, 3.15); Cl (1.34, -3.04, 3.70); O (2.94, -1.64, 4.18); Na (3.44, 0.63, 4.59); Cl (2.42, 2.50, 4.93); O (0.29, 3.33, 5.53); Na (-1.70, 2.89, 5.93); Cl (-3.24, 1.32, 6.55); O (-3.30, -0.89, 6.93); Na (-2.10, -2.66, 7.36); Cl (-0.07, -3.55, 7.78); O (2.10, -2.80, 8.34); Na (3.25, -1.03, 8.73); Cl (3.20, 1.19, 9.37); O (1.93, 2.90, 9.70); Na (-0.10, 3.41, 10.06); Cl (-2.09, 2.56, 10.59); O (-3.39, 0.65, 11.12)

Relaxed: Na8Cl8O9
Energy released: 22.0 eV, ±2%

Relaxed positions (Å):
O (2.09, -1.79, 2.80); Na (0.80, 0.13, 2.70); Cl (-0.10, 2.36, 3.59); O (-2.87, 3.09, 4.34); Na (-2.38, 0.97, 3.35); Cl (-1.92, -2.18, 2.93); O (-1.05, -0.90, 3.64); Na (0.52, -2.55, 4.34); Cl (3.47, -0.84, 4.37); O (1.89, -0.49, 4.67); Na (1.85, 2.17, 5.47); Cl (1.46, 5.05, 6.19); O (0.71, 3.67, 6.80); Na (-1.30, 2.88, 6.20); Cl (-4.32, 1.24, 6.13); O (-2.77, 1.19, 5.51); Na (-1.61, -0.73, 6.12); Cl (-0.65, -3.36, 7.44); O (0.17, -2.29, 6.47); Na (1.66, -0.73, 7.12); Cl (4.48, 1.31, 7.14); O (2.81, 1.18, 7.30); Na (1.56, 2.57, 8.51); Cl (-0.36, 0.87, 7.86); O (-2.93, -2.59, 7.03)

Heated to 2200 K, 1.5 ps at each temperature: Na7Cl7O7, NaCl and 2 O